Computed positions (Å) and forces (kJ/mol/Å, ±0.9), one bond to hydrogen stretched or pressed. Atoms in the order of the SMILES, hydrogens last

molecule,bond,relaxed length (Å),length (Å),"force on H, away from its neighbour (kJ/mol/Å)",energy above the relaxed shape (kJ/mol)
N#C[C@H]1CCC[C@@H]1O[N+](=O)[O-],C6–H18,1.088,1.196,-257.3,15.5
C=C[C@H](CC)C[C@H](Cl)C=C,C1–H11,1.083,0.995,377.0,15.1
Nc1ccc(/C=C/OCCF)cc1,C6–H18,1.081,1.189,-268.9,16.2
COCC[C@H](CC=O)c1ccc(Cl)cc1,C5–H23,1.089,1.198,-253.8,15.2

N#C[C@H]1CCC[C@@H]1O[N+](=O)[O-]

{"atoms": ["N", "C", "C", "C", "C", "C", "C", "O", "N", "O", "O", "H", "H", "H", "H", "H", "H", "H", "H"],
 "positions": [[-1.047, 2.658, 1.514], [-0.992, 1.593, 1.068], [-0.874, 0.259, 0.476], [-1.104, 0.306, -1.041], [0.184, 0.939, -1.576], [1.296, 0.478, -0.609], [0.592, -0.196, 0.574], [0.672, -1.611, 0.299], [0.296, -2.43, 1.387], [-0.021, -1.885, 2.415], [0.353, -3.595, 1.123], [-1.544, -0.415, 1.005], [-1.205, -0.72, -1.394], [-2.002, 0.855, -1.311], [0.385, 0.648, -2.603], [0.097, 2.024, -1.55], [1.884, 1.318, -0.247], [2.051, -0.302, -1.112], [1.045, 0.004, 1.539]],
 "forces": [[-0.4, 1.1, -0.3], [-0.7, 0.6, 1.3], [0.1, -2.4, -1.3], [0.8, 1.0, 0.9], [3.5, -5.7, -2.4], [144.1, -151.1, -100.2], [7.4, -7.7, -6.7], [-1.4, -0.7, 3.7], [-1.1, 1.6, -1.5], [0.4, 0.1, 0.0], [-0.1, -2.2, 0.5], [1.1, 0.6, -0.4], [-0.3, -0.2, -0.6], [0.7, 0.0, 0.1], [-1.1, 0.8, -0.7], [0.9, 0.4, 0.5], [6.2, -5.0, -4.0], [-160.7, 167.7, 110.8], [0.4, 0.8, 0.3]]}

C=C[C@H](CC)C[C@H](Cl)C=C

{"atoms": ["C", "C", "C", "C", "C", "C", "C", "Cl", "C", "C", "H", "H", "H", "H", "H", "H", "H", "H", "H", "H", "H", "H", "H", "H", "H"],
 "positions": [[-0.319, 0.104, -2.873], [0.038, 0.711, -1.742], [-0.687, 0.58, -0.437], [-1.167, 1.956, 0.038], [-2.058, 1.912, 1.271], [0.212, -0.086, 0.608], [0.688, -1.479, 0.233], [-0.737, -2.586, 0.1], [1.63, -2.05, 1.238], [2.877, -2.41, 0.941], [-1.111, -0.497, -2.905], [0.239, 0.243, -3.788], [0.914, 1.356, -1.738], [-1.563, -0.056, -0.592], [-0.295, 2.591, 0.228], [-1.713, 2.422, -0.784], [-2.449, 2.902, 1.5], [-2.906, 1.245, 1.11], [-1.523, 1.562, 2.153], [1.106, 0.53, 0.753], [-0.3, -0.144, 1.569], [1.14, -1.481, -0.757], [1.25, -2.147, 2.248], [3.545, -2.799, 1.696], [3.258, -2.328, -0.068]],
 "forces": [[287.5, 216.7, 10.9], [11.2, 8.1, -3.3], [-3.5, -3.2, -1.2], [3.7, 0.7, 0.8], [-1.1, -0.6, 1.9], [1.1, 1.3, -0.9], [2.0, -1.4, 0.1], [-0.5, -0.3, -0.6], [-2.2, 0.0, -0.9], [2.2, -1.4, 0.9], [-300.3, -227.6, -12.3], [4.9, 4.6, 2.3], [-1.3, 0.1, 2.2], [0.4, 0.8, 0.7], [-1.8, -1.0, -0.5], [-0.6, 0.8, -0.7], [0.0, -0.1, -0.2], [0.0, 0.3, 0.0], [0.1, 0.4, -1.0], [0.1, 0.0, 0.0], [-0.4, -0.4, 1.2], [-1.1, 0.5, 1.4], [0.3, 0.5, 0.2], [-0.8, 1.0, -0.5], [0.0, 0.1, -0.4]]}

Nc1ccc(/C=C/OCCF)cc1

{"atoms": ["N", "C", "C", "C", "C", "C", "C", "O", "C", "C", "F", "C", "C", "H", "H", "H", "H", "H", "H", "H", "H", "H", "H", "H", "H"],
 "positions": [[2.183, 2.266, -3.902], [1.637, 1.603, -2.798], [2.125, 1.837, -1.512], [1.538, 1.225, -0.415], [0.444, 0.366, -0.553], [-0.167, -0.238, 0.638], [-1.462, -0.574, 0.696], [-2.123, -1.144, 1.733], [-1.343, -1.486, 2.859], [-2.238, -2.15, 3.863], [-2.632, -3.395, 3.407], [-0.021, 0.12, -1.848], [0.556, 0.733, -2.95], [3.142, 2.546, -3.778], [2.059, 1.78, -4.775], [2.965, 2.505, -1.372], [1.931, 1.425, 0.574], [0.538, -0.382, 1.585], [-2.138, -0.4, -0.129], [-0.534, -2.16, 2.567], [-0.906, -0.588, 3.309], [-1.702, -2.291, 4.801], [-3.133, -1.556, 4.033], [-0.832, -0.579, -2.003], [0.176, 0.523, -3.943]],
 "forces": [[-1.3, -2.4, -2.2], [0.0, 0.0, -1.1], [-1.9, -1.5, 1.2], [0.3, 0.6, -0.4], [8.6, -0.6, 8.9], [147.3, -27.1, 191.4], [6.5, -3.4, 13.0], [-1.2, -1.3, 1.4], [-1.6, -1.7, 3.7], [0.9, -3.5, -3.3], [1.0, 1.3, 0.7], [1.4, 1.2, 0.5], [-0.6, 0.1, -2.6], [0.2, -0.4, -0.3], [0.5, 1.7, 3.1], [1.4, 1.1, 0.2], [-0.8, -0.8, -1.2], [-158.8, 32.9, -214.5], [1.7, 1.5, -1.3], [-0.5, -0.1, -0.2], [-0.4, 0.5, -0.1], [0.6, 0.9, 1.1], [-2.4, 1.3, 0.0], [-1.5, -1.0, -0.3], [0.7, 0.8, 2.5]]}

COCC[C@H](CC=O)c1ccc(Cl)cc1

{"atoms": ["C", "O", "C", "C", "C", "C", "C", "O", "C", "C", "C", "C", "Cl", "C", "C", "H", "H", "H", "H", "H", "H", "H", "H", "H", "H", "H", "H", "H", "H", "H"],
 "positions": [[2.348, 2.804, -0.355], [1.37, 2.033, -1.011], [0.108, 2.166, -0.392], [-0.871, 1.257, -1.103], [-0.44, -0.214, -1.078], [-1.446, -1.074, -1.833], [-0.958, -2.467, -2.128], [0.174, -2.842, -1.954], [-0.238, -0.707, 0.336], [1.014, -1.145, 0.762], [1.223, -1.574, 2.067], [0.16, -1.564, 2.959], [0.409, -2.089, 4.592], [-1.1, -1.137, 2.564], [-1.288, -0.712, 1.255], [2.086, 3.867, -0.366], [3.285, 2.663, -0.886], [2.471, 2.483, 0.684], [0.184, 1.893, 0.668], [-0.229, 3.208, -0.447], [-1.852, 1.371, -0.635], [-0.967, 1.583, -2.14], [0.613, -0.297, -1.643], [-1.693, -0.621, -2.801], [-2.396, -1.154, -1.295], [-1.714, -3.155, -2.548], [1.834, -1.157, 0.057], [2.194, -1.915, 2.391], [-1.915, -1.136, 3.274], [-2.272, -0.373, 0.956]],
 "forces": [[0.7, 1.9, -1.5], [-1.9, 2.2, 1.6], [0.9, -1.4, -2.0], [11.7, -2.2, -5.5], [195.3, -12.3, -109.0], [11.4, 2.0, -2.9], [-5.2, -1.2, -1.5], [4.7, -3.0, 0.4], [11.4, -2.0, -5.3], [-0.5, 0.3, -1.0], [0.4, -0.7, 3.3], [-0.7, 1.1, -0.3], [-0.2, -0.4, -0.5], [-1.4, -1.0, 3.6], [-1.5, 1.6, -2.3], [0.5, -0.5, 0.8], [0.4, -0.4, -0.1], [-0.7, -0.1, 0.8], [0.2, 0.5, -0.3], [0.2, -0.5, 0.3], [-1.5, -1.1, 1.5], [-0.4, -1.1, 0.8], [-223.3, 17.4, 119.3], [-0.5, 0.0, 0.3], [-0.7, 0.2, 1.4], [-0.2, 0.7, 0.0], [-0.9, 0.1, 0.3], [0.5, 0.0, -0.4], [1.9, 0.0, -2.3], [-0.4, -0.3, 0.3]]}